**Calculated effects of one substituent (gas phase, 298.15 K, machine-learned potential, ±3 kJ/mol)**

**Bond dissociation enthalpy**

{"substituent": "phenyl", "molecule": "CC(=O)Nc1cccc(-c2ccccc2)c1", "product": "CC(=O)Nc1cc[c]c(-c2ccccc2)c1 + [H]", "bond_dissociation_enthalpy_kj_per_mol": 473}
{"substituent": "methyl", "molecule": "CC(=O)Nc1cccc(C)c1", "product": "CC(=O)Nc1cc[c]c(C)c1 + [H]", "bond_dissociation_enthalpy_kj_per_mol": 474}
{"substituent": "H", "molecule": "acetamidobenzene (CC(=O)Nc1ccccc1)", "product": "CC(=O)Nc1cc[c]cc1 + [H]", "bond_dissociation_enthalpy_kj_per_mol": 475}
{"substituent": "hydroxymethyl", "molecule": "CC(=O)Nc1cccc(CO)c1", "product": "CC(=O)Nc1cc[c]c(CO)c1 + [H]", "bond_dissociation_enthalpy_kj_per_mol": 475}
{"substituent": "2-oxopropyl", "molecule": "CC(=O)Cc1cccc(NC(C)=O)c1", "product": "CC(=O)Cc1[c]ccc(NC(C)=O)c1 + [H]", "bond_dissociation_enthalpy_kj_per_mol": 475}
{"substituent": "methylsulfinyl", "molecule": "CC(=O)Nc1cccc(S(C)=O)c1", "product": "CC(=O)Nc1cc[c]c(S(C)=O)c1 + [H]", "bond_dissociation_enthalpy_kj_per_mol": 475}
{"substituent": "carboxymethyl", "molecule": "CC(=O)Nc1cccc(CC(=O)O)c1", "product": "CC(=O)Nc1cc[c]c(CC(=O)O)c1 + [H]", "bond_dissociation_enthalpy_kj_per_mol": 476}
{"substituent": "chloromethyl", "molecule": "CC(=O)Nc1cccc(CCl)c1", "product": "CC(=O)Nc1cc[c]c(CCl)c1 + [H]", "bond_dissociation_enthalpy_kj_per_mol": 477}
{"substituent": "methylthio", "molecule": "CSc1cccc(NC(C)=O)c1", "product": "CSc1[c]ccc(NC(C)=O)c1 + [H]", "bond_dissociation_enthalpy_kj_per_mol": 477}
{"substituent": "formyl", "molecule": "CC(=O)Nc1cccc(C=O)c1", "product": "CC(=O)Nc1cc[c]c(C=O)c1 + [H]", "bond_dissociation_enthalpy_kj_per_mol": 478}
{"substituent": "acetoxy", "molecule": "CC(=O)Nc1cccc(OC(C)=O)c1", "product": "CC(=O)Nc1cc[c]c(OC(C)=O)c1 + [H]", "bond_dissociation_enthalpy_kj_per_mol": 478}
{"substituent": "propynyl", "molecule": "CC#Cc1cccc(NC(C)=O)c1", "product": "CC#Cc1[c]ccc(NC(C)=O)c1 + [H]", "bond_dissociation_enthalpy_kj_per_mol": 479}
{"substituent": "carboxy", "molecule": "CC(=O)Nc1cccc(C(=O)O)c1", "product": "CC(=O)Nc1cc[c]c(C(=O)O)c1 + [H]", "bond_dissociation_enthalpy_kj_per_mol": 480}
{"substituent": "trifluoromethoxy", "molecule": "CC(=O)Nc1cccc(OC(F)(F)F)c1", "product": "CC(=O)Nc1cc[c]c(OC(F)(F)F)c1 + [H]", "bond_dissociation_enthalpy_kj_per_mol": 480}
{"substituent": "methylsulfonyl", "molecule": "CC(=O)Nc1cccc(S(C)(=O)=O)c1", "product": "CC(=O)Nc1cc[c]c(S(C)(=O)=O)c1 + [H]", "bond_dissociation_enthalpy_kj_per_mol": 481}
{"substituent": "nitro", "molecule": "CC(=O)Nc1cccc([N+](=O)[O-])c1", "product": "CC(=O)Nc1cc[c]c([N+](=O)[O-])c1 + [H]", "bond_dissociation_enthalpy_kj_per_mol": 486}

**Deprotonation enthalpy**

{"substituent": "nitro", "molecule": "O=[N+]([O-])CCCCBr", "product": "O=[N+]([O-])[CH-]CCCBr", "deprotonation_enthalpy_kj_per_mol": 1465}
{"substituent": "formyl", "molecule": "O=CCCCCBr", "product": "O=C[CH-]CCCBr", "deprotonation_enthalpy_kj_per_mol": 1487}
{"substituent": "acetyl", "molecule": "CC(=O)CCCCBr", "product": "CC(=O)[CH-]CCCBr", "deprotonation_enthalpy_kj_per_mol": 1497}
{"substituent": "carboxy", "molecule": "O=C(O)CCCCBr", "product": "O=C(O)[CH-]CCCBr", "deprotonation_enthalpy_kj_per_mol": 1509}
{"substituent": "methylsulfonyl", "molecule": "CS(=O)(=O)CCCCBr", "product": "CS(=O)(=O)[CH-]CCCBr", "deprotonation_enthalpy_kj_per_mol": 1517}
{"substituent": "methoxycarbonyl", "molecule": "COC(=O)CCCCBr", "product": "COC(=O)[CH-]CCCBr", "deprotonation_enthalpy_kj_per_mol": 1535}
{"substituent": "cyano", "molecule": "N#CCCCCBr", "product": "N#C[CH-]CCCBr", "deprotonation_enthalpy_kj_per_mol": 1539}
{"substituent": "carbamoyl", "molecule": "NC(=O)CCCCBr", "product": "NC(=O)[CH-]CCCBr", "deprotonation_enthalpy_kj_per_mol": 1542}

{"substituent": "nitro", "molecule": "COC(=O)c1cccc(OC[N+](=O)[O-])c1", "product": "COC(=O)c1cccc(O[CH-][N+](=O)[O-])c1", "deprotonation_enthalpy_kj_per_mol": 1452}
{"substituent": "formyl", "molecule": "COC(=O)c1cccc(OCC=O)c1", "product": "COC(=O)c1cccc(O[CH-]C=O)c1", "deprotonation_enthalpy_kj_per_mol": 1466}
{"substituent": "acetyl", "molecule": "COC(=O)c1cccc(OCC(C)=O)c1", "product": "COC(=O)c1cccc(O[CH-]C(C)=O)c1", "deprotonation_enthalpy_kj_per_mol": 1484}
{"substituent": "methylsulfonyl", "molecule": "COC(=O)c1cccc(OCS(C)(=O)=O)c1", "product": "COC(=O)c1cccc(O[CH-]S(C)(=O)=O)c1", "deprotonation_enthalpy_kj_per_mol": 1490}
{"substituent": "carboxy", "molecule": "COC(=O)c1cccc(OCC(=O)O)c1", "product": "COC(=O)c1cccc(O[CH-]C(=O)O)c1", "deprotonation_enthalpy_kj_per_mol": 1493}
{"substituent": "methoxycarbonyl", "molecule": "COC(=O)COc1cccc(C(=O)OC)c1", "product": "COC(=O)[CH-]Oc1cccc(C(=O)OC)c1", "deprotonation_enthalpy_kj_per_mol": 1506}
{"substituent": "cyano", "molecule": "COC(=O)c1cccc(OCC#N)c1", "product": "COC(=O)c1cccc(O[CH-]C#N)c1", "deprotonation_enthalpy_kj_per_mol": 1506}
{"substituent": "carbamoyl", "molecule": "COC(=O)c1cccc(OCC(N)=O)c1", "product": "COC(=O)c1cccc(O[CH-]C(N)=O)c1", "deprotonation_enthalpy_kj_per_mol": 1531}